## Computed electron affinities of radicals (gas phase, 298.15 K, machine-learned potential, ±0.02 eV)

radical,anion,electron affinity (eV)
NC(=O)[C](O)C(O)CC(F)F,NC(=O)[C-](O)C(O)CC(F)F,1.644
NC(=O)[C](O)C(O)CCCO,NC(=O)[C-](O)C(O)CCCO,1.658
N#C[CH]C(O)C(O)COc1ccccc1,N#C[CH-]C(O)C(O)COc1ccccc1,2.028
[NH]c1ccc(CC(O)C(O)[N+](=O)[O-])cc1,[NH-]c1ccc(CC(O)C(O)[N+](=O)[O-])cc1,2.164
NC(=O)[CH]C(O)CO,NC(=O)[CH-]C(O)CO,2.167
N#C[CH]C(O)C(O)F,N#C[CH-]C(O)C(O)F,2.196
N#C[CH]C(O)C(O)C=O,N#C[CH-]C(O)C(O)C=O,2.202
N#CCC(O)[C](O)C=O,N#CCC(O)[C-](O)C=O,2.207
NC(=O)[CH]C(O)C(O)Cc1ccccc1,NC(=O)[CH-]C(O)C(O)Cc1ccccc1,2.210
N#C[CH]CC(O)C(O)OC(F)(F)F,N#C[CH-]CC(O)C(O)OC(F)(F)F,2.246
N#Cc1ccc(CC(O)C([NH])O)cc1,N#Cc1ccc(CC(O)C([NH-])O)cc1,2.334
N#C[CH]C(O)C(O)COC(F)(F)F,N#C[CH-]C(O)C(O)COC(F)(F)F,2.359
NCCC(O)C([O])CF,NCCC(O)C([O-])CF,2.856
NCCC([O])C(O)CF,NCCC([O-])C(O)CF,2.866
NC(=O)C([O])C(O)CCCO,NC(=O)C([O-])C(O)CCCO,3.035
N#Cc1ccc(CC(O)C(N)[O])cc1,N#Cc1ccc(CC(O)C(N)[O-])cc1,3.096
NC(=O)CC([O])C(O)Cc1ccccc1,NC(=O)CC([O-])C(O)Cc1ccccc1,3.120
NC(=O)CC(O)C([O])Cc1ccccc1,NC(=O)CC(O)C([O-])Cc1ccccc1,3.166
N#Cc1ccc(CC([O])C(N)O)cc1,N#Cc1ccc(CC([O-])C(N)O)cc1,3.186
NC(=O)CC([O])CO,NC(=O)CC([O-])CO,3.217
N#CCC(O)C([O])COc1ccccc1,N#CCC(O)C([O-])COc1ccccc1,3.220
Nc1ccc(CC([O])C(O)[N+](=O)[O-])cc1,Nc1ccc(CC([O-])C(O)[N+](=O)[O-])cc1,3.376
N#CCC([O])C(O)COc1ccccc1,N#CCC([O-])C(O)COc1ccccc1,3.378
[NH]C(=O)CC(O)C(O)Cc1ccccc1,[NH-]C(=O)CC(O)C(O)Cc1ccccc1,3.383
N#CCC(O)C([O])C=O,N#CCC(O)C([O-])C=O,3.398
NC(=O)C([O])C(O)CC(F)F,NC(=O)C([O-])C(O)CC(F)F,3.404
Nc1ccc(CC(O)C([O])[N+](=O)[O-])cc1,Nc1ccc(CC(O)C([O-])[N+](=O)[O-])cc1,3.488
N#CCC([O])C(O)F,N#CCC([O-])C(O)F,3.503
[NH]C(=O)CC(O)CO,[NH-]C(=O)CC(O)CO,3.511
N#CCC([O])C(O)COC(F)(F)F,N#CCC([O-])C(O)COC(F)(F)F,3.522
N#CCC([O])C(O)C=O,N#CCC([O-])C(O)C=O,3.535
N#CCCC([O])C(O)OC(F)(F)F,N#CCCC([O-])C(O)OC(F)(F)F,3.569
NC(=O)C(O)C([O])CCCO,NC(=O)C(O)C([O-])CCCO,3.575
N#CCC(O)C([O])COC(F)(F)F,N#CCC(O)C([O-])COC(F)(F)F,3.592
N#CCC(O)C([O])F,N#CCC(O)C([O-])F,3.623
[NH]C(=O)C(O)C(O)CC(F)F,[NH-]C(=O)C(O)C(O)CC(F)F,3.743
[NH]C(=O)C(O)C(O)CCCO,[NH-]C(=O)C(O)C(O)CCCO,3.863